## Computed conformers (isolated molecules, atoms numbered as in the SMILES, hydrogens last, ±0.4 kJ/mol)

### C#CC/C=N\C(=O)CCOC

conformer: shape | energy above the lowest (kJ/mol)
- 1: C2-C3-C4-N5 -139°; C4-N5-C6-O7 -67°; N5-C6-C8-C9 -47°; C6-C8-C9-O10 -56°; C8-C9-O10-C11 178° | 0.00
- 2: C2-C3-C4-N5 -156°; C4-N5-C6-O7 -75°; N5-C6-C8-C9 -138°; C6-C8-C9-O10 66°; C8-C9-O10-C11 -176° | 2.27
- 3: C2-C3-C4-N5 -138°; C4-N5-C6-O7 70°; N5-C6-C8-C9 42°; C6-C8-C9-O10 57°; C8-C9-O10-C11 -180° | 5.54
- 4: C2-C3-C4-N5 -155°; C4-N5-C6-O7 -64°; N5-C6-C8-C9 -66°; C6-C8-C9-O10 -52°; C8-C9-O10-C11 -67° | 6.94

### CC(=O)O[C@H]1C[C@H](S(C)(=O)=O)CO1

- 1: C1-C2-O4-C5 175°; C2-O4-C5-C6 161°; C6-C7-S8-C9 -61° | 0.00
- 2: C1-C2-O4-C5 177°; C2-O4-C5-C6 81°; C6-C7-S8-C9 -60° | 1.28
- 3: C1-C2-O4-C5 178°; C2-O4-C5-C6 83°; C6-C7-S8-C9 65° | 1.90
- 4: C1-C2-O4-C5 177°; C2-O4-C5-C6 80°; C6-C7-S8-C9 -61° | 2.54
- 5: C1-C2-O4-C5 -177°; C2-O4-C5-C6 -58°; C6-C7-S8-C9 -60° | 6.25

### CCc1nnc([C@H](C)N2c3ccnnc3[C@H]3CC[C@H]32)[nH]1

- 1: C1-C2-C3-N4 115°; N5-C6-C7-C8 -16°; C6-C7-N9-C10 62° | 0.00
- 2: C1-C2-C3-N4 119°; N5-C6-C7-C8 -15°; C6-C7-N9-C10 61° | 0.08
- 3: C1-C2-C3-N4 3°; N5-C6-C7-C8 -16°; C6-C7-N9-C10 62° | 0.59
- 4: C1-C2-C3-N4 -111°; N5-C6-C7-C8 -16°; C6-C7-N9-C10 61° | 0.77
- 5: C1-C2-C3-N4 -124°; N5-C6-C7-C8 -19°; C6-C7-N9-C10 63° | 0.92

### CCc1nnc([C@H](C)N2c3ccnnc3[C@H]3CC[C@@H]32)[nH]1

- 1: C1-C2-C3-N4 117°; N5-C6-C7-C8 3°; C6-C7-N9-C10 -73° | 0.00
- 2: C1-C2-C3-N4 -120°; N5-C6-C7-C8 -1°; C6-C7-N9-C10 -73° | 1.02
- 3: C1-C2-C3-N4 0°; N5-C6-C7-C8 4°; C6-C7-N9-C10 -73° | 1.08
- 4: C1-C2-C3-N4 120°; N5-C6-C7-C8 -15°; C6-C7-N9-C10 68° | 2.82
- 5: C1-C2-C3-N4 -113°; N5-C6-C7-C8 -17°; C6-C7-N9-C10 69° | 3.32

### CCc1nnc([C@H](C)N2c3ccnnc3[C@@H]3CC[C@@H]32)[nH]1

- 1: C1-C2-C3-N4 -107°; N5-C6-C7-C8 -91°; C6-C7-N9-C10 -67° | 0.00
- 2: C1-C2-C3-N4 106°; N5-C6-C7-C8 -96°; C6-C7-N9-C10 -67° | 0.64
- 3: C1-C2-C3-N4 0°; N5-C6-C7-C8 -11°; C6-C7-N9-C10 -153° | 3.49
- 4: C1-C2-C3-N4 -108°; N5-C6-C7-C8 -2°; C6-C7-N9-C10 -157° | 3.71

### CC(=O)NC(=O)CS/C(=C/C#N)c1[nH]nnc1N

- 1: C1-C2-N4-C5 173°; C2-N4-C5-O6 -176°; N4-C5-C7-S8 -114°; C5-C7-S8-C9 74°; C7-S8-C9-C10 121°; hydrogen bond N18-H···N12 2.24 Å | 0.00
- 2: C1-C2-N4-C5 -5°; C2-N4-C5-O6 4°; N4-C5-C7-S8 79°; C5-C7-S8-C9 -159°; C7-S8-C9-C10 -124° | 5.32
- 3: C1-C2-N4-C5 3°; C2-N4-C5-O6 -1°; N4-C5-C7-S8 131°; C5-C7-S8-C9 -79°; C7-S8-C9-C10 -124°; hydrogen bond N18-H···N12 2.26 Å | 5.78
- 4: C1-C2-N4-C5 1°; C2-N4-C5-O6 -5°; N4-C5-C7-S8 -85°; C5-C7-S8-C9 81°; C7-S8-C9-C10 -123° | 8.70
- 5: C1-C2-N4-C5 2°; C2-N4-C5-O6 0°; N4-C5-C7-S8 173°; C5-C7-S8-C9 -71°; C7-S8-C9-C10 -65°; hydrogen bond N14-H···O6 2.04 Å; hydrogen bond N18-H···N12 2.25 Å | 10.31